Geometry, calculated (gas phase, Å, at the energy minimum)

**CO/C=C\[C@H]1C[C@@H]1c1ccccc1, C12H14O**

Rotational constants (GHz): 1.665, 0.371, 0.314

27
CO/C=C\[C@H]1C[C@@H]1c1ccccc1
H 2.6697 -1.0791 -1.2514
H 0.6629 -2.7241 -1.3549
C 0.2896 -1.3163 0.3270
C 1.9438 -0.2831 -1.3550
H -3.7114 0.0948 3.6228
C -1.6566 -1.8867 1.7951
C 0.0019 -1.9438 -1.0065
C 2.1328 3.0193 -2.7176
C -2.6869 -1.5274 2.6558
H 1.1745 -1.6851 0.8323
O 1.5587 1.9577 -1.9776
H -0.1440 0.2541 -1.1542
H -0.4170 1.1819 1.1067
H -2.2518 1.8301 2.6315
C -2.0867 0.7869 2.4008
C 2.3808 0.8794 -1.8413
C -0.8282 -0.9164 1.2287
H -1.4916 -2.9283 1.5516
H -1.0345 -2.0540 -1.2903
C 0.5561 -0.5406 -0.9393
C -2.9060 -0.1872 2.9594
H -3.3207 -2.2906 3.0854
H 3.0538 3.3692 -2.2471
H 1.4062 3.8250 -2.7273
C -1.0537 0.4232 1.5425
H 2.3452 2.7110 -3.7427
H 3.4131 1.0302 -2.1345

**CO/C=C/[C@H]1C[C@H]1c1cccs1, C10H12OS**

Rotational constants (GHz): 1.145, 0.547, 0.442

24
CO/C=C/[C@H]1C[C@H]1c1cccs1
H -1.0129 3.4643 -2.0636
O -1.1474 -1.7139 2.7715
C 1.1167 -1.4589 -0.2011
H -0.8102 -0.5561 0.3240
H 1.8709 -2.1249 0.1964
C 0.9499 -1.4654 -1.6974
H 1.5399 -2.1576 -2.2786
H -0.0471 -1.2843 -2.0722
C -0.3173 2.8658 -1.4960
C 0.2605 3.2845 -0.3326
C -0.1505 -1.8417 1.8632
H -1.7831 0.1859 2.2483
C 1.6563 -0.3119 -1.0435
C -2.1812 -0.8167 2.4173
S 1.3143 2.0957 0.3075
H -2.8735 -0.8034 3.2521
C 0.1100 1.5624 -1.8744
H 0.6073 -2.5245 2.2229
H -0.2206 1.0511 -2.7660
C -0.0493 -1.2403 0.6742
C 1.0040 1.0122 -0.9967
H 2.7331 -0.2918 -1.1475
H 0.1266 4.2236 0.1765
H -2.6965 -1.1540 1.5157